Computed conformers (isolated molecules, atoms numbered as in the SMILES, hydrogens last, ±0.4 kJ/mol):

C=Cc1cc(OC)ccc1S(C)(=O)=O:

conformer: shape, ΔE (kJ/mol)
1: C1-C2-C3-C4 -37°; C4-C5-O6-C7 -179°; C9-C10-S11-C12 110°, 0.0
2: C1-C2-C3-C4 -36°; C4-C5-O6-C7 0°; C9-C10-S11-C12 110°, 0.5
3: C1-C2-C3-C4 24°; C4-C5-O6-C7 -180°; C9-C10-S11-C12 103°, 6.6
4: C1-C2-C3-C4 132°; C4-C5-O6-C7 -180°; C9-C10-S11-C12 120°, 14.3
5: C1-C2-C3-C4 130°; C4-C5-O6-C7 -1°; C9-C10-S11-C12 120°, 15.0

C=Cc1ccc(C(C)C)c(C2CC2)c1:

1: C1-C2-C3-C4 -180°; C5-C6-C7-C8 -89°; C6-C10-C11-C12 152°, 0.0
2: C1-C2-C3-C4 -5°; C5-C6-C7-C8 -63°; C6-C10-C11-C12 -77°, 0.1
3: C1-C2-C3-C4 -174°; C5-C6-C7-C8 56°; C6-C10-C11-C12 -75°, 0.2
4: C1-C2-C3-C4 6°; C5-C6-C7-C8 99°; C6-C10-C11-C12 151°, 11.7

C=Cc1ccc(C(C)C)c(S)c1:

1: C1-C2-C3-C4 -180°; C5-C6-C7-C8 90°; C6-C10-S11-H25 48°, 0.0
2: C1-C2-C3-C4 -171°; C5-C6-C7-C8 118°; C6-C10-S11-H25 -176°, 5.8